## Computed bond dissociation enthalpy by substituent (isolated molecules, 298.15 K, ±0.02 eV)

substituent,molecule,product,bond dissociation enthalpy (eV)
dimethylamino,CN(C)c1cccc(C(=O)O)n1,CN(C)c1[c]ccc(C(=O)O)n1 + [H],4.862
tert-butyl,CC(C)(C)c1cccc(C(=O)O)n1,CC(C)(C)c1[c]ccc(C(=O)O)n1 + [H],4.885
phenyl,O=C(O)c1cccc(-c2ccccc2)n1,O=C(O)c1cc[c]c(-c2ccccc2)n1 + [H],4.895
vinyl,C=Cc1cccc(C(=O)O)n1,C=Cc1[c]ccc(C(=O)O)n1 + [H],4.921
isopropyl,CC(C)c1cccc(C(=O)O)n1,CC(C)c1[c]ccc(C(=O)O)n1 + [H],4.925
ethyl,CCc1cccc(C(=O)O)n1,CCc1[c]ccc(C(=O)O)n1 + [H],4.930
cyclopropyl,O=C(O)c1cccc(C2CC2)n1,O=C(O)c1cc[c]c(C2CC2)n1 + [H],4.938
amino,Nc1cccc(C(=O)O)n1,Nc1[c]ccc(C(=O)O)n1 + [H],4.939
benzyl,O=C(O)c1cccc(Cc2ccccc2)n1,O=C(O)c1cc[c]c(Cc2ccccc2)n1 + [H],4.947
H,2-carboxypyridine (O=C(O)c1ccccn1),O=C(O)c1cc[c]cn1 + [H],4.951
aminomethyl,NCc1cccc(C(=O)O)n1,NCc1[c]ccc(C(=O)O)n1 + [H],4.960
methylthio,CSc1cccc(C(=O)O)n1,CSc1[c]ccc(C(=O)O)n1 + [H],4.962
mercapto,O=C(O)c1cccc(S)n1,O=C(O)c1cc[c]c(S)n1 + [H],4.963
acetoxy,CC(=O)Oc1cccc(C(=O)O)n1,CC(=O)Oc1[c]ccc(C(=O)O)n1 + [H],4.965
acetamido,CC(=O)Nc1cccc(C(=O)O)n1,CC(=O)Nc1[c]ccc(C(=O)O)n1 + [H],4.972
hydroxymethyl,O=C(O)c1cccc(CO)n1,O=C(O)c1cc[c]c(CO)n1 + [H],4.977
ethynyl,C#Cc1cccc(C(=O)O)n1,C#Cc1[c]ccc(C(=O)O)n1 + [H],4.981
bromo,O=C(O)c1cccc(Br)n1,O=C(O)c1cc[c]c(Br)n1 + [H],4.997
chloro,O=C(O)c1cccc(Cl)n1,O=C(O)c1cc[c]c(Cl)n1 + [H],5.007
trifluoromethyl,O=C(O)c1cccc(C(F)(F)F)n1,O=C(O)c1cc[c]c(C(F)(F)F)n1 + [H],5.008
methoxy,COc1cccc(C(=O)O)n1,COc1[c]ccc(C(=O)O)n1 + [H],5.012
cyano,N#Cc1cccc(C(=O)O)n1,N#Cc1[c]ccc(C(=O)O)n1 + [H],5.012
methoxycarbonyl,COC(=O)c1cccc(C(=O)O)n1,COC(=O)c1[c]ccc(C(=O)O)n1 + [H],5.014
hydroxy,O=C(O)c1cccc(O)n1,O=C(O)c1cc[c]c(O)n1 + [H],5.021
carboxy,O=C(O)c1cccc(C(=O)O)n1,O=C(O)c1[c]ccc(C(=O)O)n1 + [H],5.021
acetyl,CC(=O)c1cccc(C(=O)O)n1,CC(=O)c1[c]ccc(C(=O)O)n1 + [H],5.028
formyl,O=Cc1cccc(C(=O)O)n1,O=Cc1[c]ccc(C(=O)O)n1 + [H],5.034
fluoro,O=C(O)c1cccc(F)n1,O=C(O)c1cc[c]c(F)n1 + [H],5.035
nitro,O=C(O)c1cccc([N+](=O)[O-])n1,O=C(O)c1cc[c]c([N+](=O)[O-])n1 + [H],5.046
carbamoyl,NC(=O)c1cccc(C(=O)O)n1,NC(=O)c1[c]ccc(C(=O)O)n1 + [H],5.050
methylsulfonyl,CS(=O)(=O)c1cccc(C(=O)O)n1,CS(=O)(=O)c1[c]ccc(C(=O)O)n1 + [H],5.059